Isomers of C12H13F3N2O, calculated (gas phase, 298.15 K, ±3 kJ/mol):

| isomer | ΔH relative to the lowest isomer listed (kJ/mol) |
| --- | --- |
| CN(C)C[C@](O)(C#N)c1ccc(C(F)(F)F)cc1 | 7.0 |
| COCC[C@](N)(C#N)c1ccc(C(F)(F)F)cc1 | 0.0 |